**Computed heats of reaction (gas phase, 298.15 K, machine-learned potential, ±0.8 kcal/mol)**

| reaction | heat of reaction (kcal/mol) | Gibbs energy of reaction (kcal/mol) |
| --- | --- | --- |
| CC(CC(=O)O)Cc1ccccc1 + ClCl (chlorine) → CC(CC(=O)O)Cc1cccc(Cl)c1 + Cl (hydrogen chloride) | -29.8 | -29.0 |